Distorted molecules: calculated positions (bohr) and forces (hartree/bohr, ±0.00018); atoms in the order of the SMILES, hydrogens last

C=CO[C@@H](/C=C\P(C)C)Oc1ccccc1:

Energy above the relaxed shape: 0.0220 hartree

Positions:
C1 -0.940 6.125 1.789
C2 -1.223 5.963 -0.757
O3 -1.596 3.969 -2.232
C4 -1.502 1.510 -1.026
C5 -3.994 1.024 0.173
C6 -4.310 -0.198 2.489
P7 -1.716 -1.006 4.556
C8 -3.524 -2.331 7.163
C9 -0.518 -3.858 2.968
O10 -1.027 -0.270 -2.847
C11 1.419 -0.578 -3.501
C12 1.938 -2.705 -5.031
C13 4.388 -3.170 -5.777
C14 6.298 -1.523 -5.220
C15 5.794 0.667 -3.790
C16 3.407 1.106 -2.945
H17 -0.449 7.905 2.546
H18 -1.062 4.465 2.926
H19 -1.120 7.641 -1.962
H20 0.008 1.584 0.459
H21 -5.721 1.399 -0.932
H22 -6.171 -0.525 3.129
H23 -4.750 -3.838 6.414
H24 -4.548 -0.979 8.131
H25 -2.152 -3.228 8.541
H26 -2.075 -5.241 2.643
H27 0.414 -3.390 1.208
H28 0.976 -4.680 4.265
H29 0.346 -3.972 -5.468
H30 4.740 -4.820 -6.988
H31 8.312 -1.858 -5.913
H32 7.329 1.967 -3.304
H33 2.978 2.802 -1.884

Forces:
C1 -0.0035 -0.0171 -0.0404
C2 0.0082 0.0333 0.0205
O3 -0.0005 -0.0332 -0.0065
C4 -0.0021 0.0268 0.0216
C5 -0.0287 -0.0354 0.0374
C6 0.0295 0.0320 -0.0502
P7 0.0073 0.0096 -0.0051
C8 0.0355 -0.0536 -0.0076
C9 0.0031 -0.0178 0.0235
O10 -0.0077 0.0006 0.0033
C11 0.0312 -0.0141 -0.0281
C12 -0.0242 0.0082 0.0208
C13 -0.0042 -0.0220 -0.0232
C14 0.0478 0.0187 0.0005
C15 0.0285 -0.0170 -0.0107
C16 -0.0381 0.0080 0.0135
H17 0.0007 0.0131 0.0086
H18 0.0002 -0.0036 0.0111
H19 0.0000 -0.0040 0.0077
H20 -0.0079 -0.0031 -0.0122
H21 0.0138 0.0019 0.0032
H22 -0.0202 -0.0028 0.0054
H23 0.0006 0.0049 0.0068
H24 -0.0220 0.0294 0.0176
H25 -0.0159 0.0099 -0.0153
H26 0.0138 0.0075 0.0013
H27 -0.0008 0.0021 -0.0040
H28 -0.0182 0.0052 -0.0152
H29 0.0117 0.0067 0.0005
H30 0.0003 0.0080 0.0085
H31 -0.0330 0.0032 0.0107
H32 -0.0079 -0.0051 -0.0037
H33 0.0029 -0.0003 -0.0004

CC(C)CC(=O)N(C)CC(=O)O:

Energy above the relaxed shape: 0.0818 hartree

Positions:
C1 4.464 0.280 2.617
C2 3.573 -1.819 0.766
C3 4.550 -4.348 1.326
C4 0.629 -1.876 0.391
C5 -0.230 0.670 -0.700
O6 1.099 2.053 -1.947
N7 -2.708 1.294 -0.260
C8 -4.666 -0.532 0.892
C9 -3.649 3.786 -1.071
C10 -4.298 3.572 -3.995
O11 -6.416 3.794 -4.686
O12 -2.468 3.201 -5.402
H13 3.975 2.160 1.948
H14 3.873 -0.200 4.294
H15 6.683 0.256 2.464
H16 4.320 -1.406 -1.242
H17 3.955 -4.959 3.260
H18 6.650 -4.592 1.586
H19 3.914 -5.778 0.046
H20 0.021 -2.091 2.467
H21 0.021 -3.308 -0.456
H22 -3.771 -2.334 1.156
H23 -5.130 0.262 2.761
H24 -6.226 -0.570 -0.328
H25 -5.195 4.164 -0.056
H26 -2.297 5.203 -0.860
H27 -0.853 2.962 -4.591

Forces:
C1 0.0751 0.0020 -0.1191
C2 0.0000 0.0337 -0.0676
C3 0.0261 -0.0339 0.0560
C4 0.0771 0.1348 0.1280
C5 -0.0472 -0.0269 0.0183
O6 0.0219 0.0146 -0.0145
N7 -0.0047 -0.0180 0.0146
C8 0.0512 0.0434 0.0133
C9 0.0352 -0.0568 -0.0661
C10 -0.0412 0.0236 0.1004
O11 -0.0371 0.0016 -0.0168
O12 0.0676 -0.0174 -0.0763
H13 -0.0082 -0.0022 0.0054
H14 -0.0292 -0.0159 0.0979
H15 -0.0416 -0.0012 0.0115
H16 -0.0076 0.0036 0.0300
H17 -0.0052 0.0013 -0.0109
H18 -0.0171 0.0129 -0.0138
H19 -0.0038 -0.0071 -0.0101
H20 -0.0043 0.0067 -0.0289
H21 -0.0488 -0.1208 -0.0815
H22 -0.0026 -0.0057 -0.0030
H23 -0.0045 -0.0059 -0.0080
H24 -0.0222 -0.0037 -0.0148
H25 -0.0622 0.0163 0.0341
H26 0.0277 0.0201 0.0083
H27 0.0056 0.0008 0.0139

NCCC[SiH3]:

Energy above the relaxed shape: 0.0052 hartree

Positions:
N1 2.550 3.634 -3.006
C2 0.314 2.602 -1.864
C3 0.690 0.228 -0.218
C4 -1.788 -0.758 0.841
Si5 -1.378 -3.636 2.829
H6 3.363 2.344 -4.184
H7 3.860 4.035 -1.700
H8 -0.636 3.937 -0.723
H9 -1.002 2.166 -3.401
H10 2.018 0.634 1.250
H11 1.502 -1.271 -1.389
H12 -3.176 -1.209 -0.567
H13 -2.682 0.661 1.969
H14 -3.907 -4.620 3.857
H15 -0.314 -5.711 1.331
H16 0.361 -3.173 4.947

Forces:
N1 0.0074 0.0004 -0.0112
C2 -0.0025 -0.0303 -0.0080
C3 -0.0115 -0.0041 -0.0275
C4 0.0061 -0.0067 0.0123
Si5 -0.0172 -0.0098 0.0073
H6 -0.0042 0.0044 0.0038
H7 0.0059 0.0031 0.0067
H8 -0.0064 0.0223 0.0118
H9 0.0006 -0.0021 0.0027
H10 0.0090 0.0031 0.0124
H11 0.0043 0.0019 -0.0002
H12 -0.0036 -0.0022 -0.0150
H13 -0.0059 0.0123 0.0111
H14 0.0150 0.0083 -0.0052
H15 0.0025 -0.0021 -0.0034
H16 0.0006 0.0017 0.0023

C=C(C)C[C@@](O)(C#N)C(F)F:

Energy above the relaxed shape: 0.0184 hartree

Positions:
C1 -3.826 0.657 2.103
C2 -2.329 -0.834 0.735
C3 -2.254 -3.681 1.002
C4 -0.652 0.343 -1.305
C5 1.937 0.974 -0.373
O6 1.862 2.533 1.870
C7 3.390 -1.314 0.173
N8 4.588 -3.136 0.605
C9 3.391 2.677 -2.276
F10 2.158 4.627 -2.881
F11 3.760 1.228 -4.384
H12 -4.941 -0.118 3.595
H13 -3.966 2.736 1.904
H14 -0.321 -4.223 1.415
H15 -3.493 -4.257 2.453
H16 -2.819 -4.507 -0.722
H17 -0.530 -0.934 -2.961
H18 -1.583 2.231 -1.957
H19 0.507 1.997 2.819
H20 5.292 3.193 -1.556

Forces:
C1 -0.0001 0.0177 0.0052
C2 0.0055 0.0026 -0.0156
C3 0.0184 0.0332 0.0049
C4 -0.0413 0.0195 -0.0201
C5 0.0111 0.0318 0.0214
O6 0.0380 0.0044 -0.0410
C7 0.0327 -0.0386 0.0067
N8 -0.0238 0.0346 -0.0078
C9 0.0505 -0.0681 0.0217
F10 -0.0395 0.0563 -0.0161
F11 -0.0001 0.0011 -0.0053
H12 -0.0076 -0.0055 0.0063
H13 0.0047 -0.0162 -0.0040
H14 0.0006 -0.0073 0.0011
H15 -0.0121 -0.0089 0.0177
H16 -0.0051 -0.0119 -0.0212
H17 0.0008 0.0082 0.0082
H18 0.0174 -0.0342 0.0106
H19 -0.0383 -0.0153 0.0275
H20 -0.0116 -0.0031 -0.0002

CCCN(C)/C=C/c1ccc(F)cc1:

Energy above the relaxed shape: 0.2166 hartree

Positions:
C1 -2.766 4.890 1.766
C2 -2.686 4.521 4.521
C3 -0.271 2.536 5.041
N4 -0.234 0.061 3.714
C5 -2.302 -1.621 4.695
C6 0.806 0.022 1.339
C7 -0.092 -2.074 -0.207
C8 1.107 -2.431 -2.824
C9 -0.019 -3.705 -4.583
C10 1.178 -3.891 -7.051
C11 3.408 -2.680 -7.419
F12 4.495 -3.257 -9.629
C13 4.948 -1.674 -5.276
C14 3.892 -1.177 -3.146
H15 -1.337 5.807 1.061
H16 -4.490 6.054 1.147
H17 -3.271 3.190 0.438
H18 -4.137 3.153 5.430
H19 -2.383 6.169 5.527
H20 -0.199 2.471 7.258
H21 1.274 3.554 4.509
H22 -1.834 -3.554 4.107
H23 -4.113 -1.190 3.462
H24 -2.660 -1.235 6.732
H25 2.140 1.387 0.844
H26 -1.499 -3.405 0.204
H27 -1.460 -4.538 -4.325
H28 0.300 -4.650 -8.536
H29 6.686 -0.732 -5.956
H30 4.873 -0.359 -1.967

Forces:
C1 -0.1460 -0.0472 -0.0288
C2 0.0162 -0.1245 0.0072
C3 -0.0469 0.0077 0.0434
N4 -0.0162 0.0457 0.0628
C5 -0.0107 0.0204 -0.0589
C6 -0.0865 -0.1193 -0.0150
C7 0.0805 0.0747 -0.0309
C8 0.0771 0.0788 0.1137
C9 0.1856 0.0743 -0.1116
C10 0.0190 0.0486 0.0741
C11 0.0113 -0.0337 0.0384
F12 0.0178 0.0164 -0.0105
C13 0.0163 0.0093 -0.1361
C14 -0.1880 -0.1160 -0.0691
H15 0.0872 0.0472 -0.0366
H16 0.0206 -0.0052 0.0146
H17 0.0216 0.0198 0.0346
H18 0.0049 0.0398 -0.0211
H19 0.0040 0.0299 0.0241
H20 0.0013 -0.0143 -0.0414
H21 0.0502 0.0238 -0.0171
H22 0.0006 0.0022 0.0167
H23 0.0270 -0.0059 0.0279
H24 0.0073 -0.0075 -0.0188
H25 0.0168 0.0170 -0.0072
H26 -0.0193 -0.0079 0.0156
H27 -0.1993 -0.1084 0.0368
H28 -0.0325 -0.0348 -0.0547
H29 -0.0031 -0.0132 0.0125
H30 0.0832 0.0822 0.1354

CS(=O)(=O)OCCCC#N:

Energy above the relaxed shape: 0.0122 hartree

Positions:
C1 -2.727 4.197 2.902
S2 -2.650 1.630 0.811
O3 -4.001 2.213 -1.446
O4 -3.250 -0.626 2.160
O5 0.202 1.767 0.460
C6 1.082 0.559 -2.160
C7 0.673 -2.272 -2.247
C8 1.842 -3.658 0.005
C9 4.556 -3.162 0.205
N10 6.689 -2.701 0.294
H11 -4.666 4.337 3.565
H12 -2.173 5.892 1.893
H13 -1.459 3.801 4.464
H14 0.074 1.501 -3.684
H15 3.078 1.032 -2.247
H16 -1.341 -2.693 -2.298
H17 1.500 -2.956 -4.008
H18 0.930 -3.059 1.749
H19 1.557 -5.687 -0.182

Forces:
C1 -0.0123 0.0009 0.0031
S2 -0.0278 0.0105 0.0254
O3 0.0035 -0.0021 -0.0032
O4 -0.0044 -0.0047 -0.0023
O5 0.0504 -0.0247 -0.0660
C6 -0.0021 0.0079 0.0218
C7 -0.0037 0.0031 0.0079
C8 0.0007 -0.0003 0.0001
C9 -0.0006 -0.0003 -0.0001
N10 0.0004 0.0002 -0.0002
H11 0.0000 0.0024 0.0017
H12 -0.0001 0.0001 -0.0002
H13 -0.0003 -0.0003 -0.0005
H14 -0.0028 0.0031 0.0071
H15 -0.0016 0.0025 0.0064
H16 0.0003 -0.0003 -0.0001
H17 0.0007 0.0018 -0.0006
H18 -0.0005 0.0001 -0.0002
H19 0.0000 0.0000 -0.0002

CC(=O)NCC(=O)/N=C/C(=O)O:

Energy above the relaxed shape: 0.0718 hartree

Positions:
C1 5.304 0.019 3.575
C2 2.983 -0.575 2.527
O3 1.400 1.616 1.923
N4 1.870 -2.590 1.939
C5 -0.472 -2.810 0.574
C6 -0.318 -1.371 -1.918
O7 1.497 -1.423 -3.280
N8 -2.582 -0.125 -2.585
C9 -2.704 2.260 -2.347
C10 -5.106 3.568 -3.112
O11 -5.365 5.809 -2.919
O12 -6.902 2.035 -4.007
H13 6.025 -1.771 4.277
H14 6.584 0.746 2.138
H15 5.226 1.384 5.106
H16 3.097 -4.034 1.942
H17 -0.837 -4.793 0.161
H18 -2.026 -2.070 1.698
H19 -1.190 3.427 -1.601
H20 -6.220 0.333 -3.982

Forces:
C1 0.0636 -0.0204 0.0264
C2 -0.1542 0.2134 -0.0540
O3 0.0714 -0.0945 0.0270
N4 0.0125 -0.0879 -0.0078
C5 -0.0042 0.0076 0.0002
C6 0.0035 0.0079 0.0006
O7 -0.0009 -0.0029 0.0010
N8 0.0004 -0.0021 0.0012
C9 0.0006 0.0004 0.0003
C10 -0.0003 0.0003 0.0000
O11 0.0000 -0.0005 -0.0002
O12 -0.0001 -0.0005 -0.0002
H13 0.0168 0.0002 0.0073
H14 -0.0011 -0.0008 -0.0008
H15 -0.0069 -0.0012 -0.0028
H16 -0.0072 -0.0194 -0.0018
H17 0.0026 -0.0006 0.0015
H18 0.0022 0.0010 0.0010
H19 0.0011 -0.0004 0.0010
H20 -0.0001 0.0004 0.0001

COCOC(=O)OCC(F)(F)F:

Energy above the relaxed shape: 0.0060 hartree

Positions:
C1 -1.297 -3.876 5.191
O2 -2.800 -3.443 3.007
C3 -3.190 -0.922 2.531
O4 -0.895 0.311 1.755
C5 -0.377 0.119 -0.701
O6 -1.708 -0.745 -2.315
O7 1.948 1.093 -1.045
C8 2.767 1.222 -3.588
C9 2.608 3.929 -4.489
F10 0.261 4.823 -4.338
F11 4.097 5.457 -3.148
F12 3.346 4.053 -6.902
H13 -2.150 -2.979 6.842
H14 0.612 -3.150 4.934
H15 -1.232 -5.906 5.470
H16 -4.716 -0.757 0.882
H17 -3.745 0.111 4.225
H18 4.732 0.630 -3.649
H19 1.603 0.049 -4.803

Forces:
C1 -0.0002 0.0000 -0.0001
O2 -0.0007 0.0010 -0.0015
C3 -0.0328 0.0035 -0.0348
O4 -0.0022 -0.0011 -0.0007
C5 0.0000 -0.0003 -0.0012
O6 0.0012 0.0006 0.0001
O7 -0.0006 -0.0003 0.0002
C8 0.0007 0.0007 0.0004
C9 0.0007 0.0000 -0.0003
F10 -0.0002 0.0001 0.0000
F11 -0.0004 -0.0003 -0.0002
F12 -0.0002 0.0001 0.0003
H13 -0.0002 0.0000 0.0003
H14 0.0003 0.0001 -0.0001
H15 -0.0001 0.0003 -0.0002
H16 0.0360 -0.0040 0.0392
H17 -0.0008 0.0001 -0.0011
H18 -0.0003 0.0001 0.0000
H19 -0.0003 -0.0004 -0.0003